## Acidities of c1cnn(CNC2Cc3cocc32)c1, computed (gas phase, 298.15 K, from a machine-learned potential, ±2 kJ/mol)

ion formed: atom | deprotonation enthalpy (kJ/mol)
c1cnn(C[N-]C2Cc3cocc32)c1: N | 1532.2